**Computed reaction enthalpies from bond strengths (gas phase, 298.15 K, bond dissociation enthalpies in kcal/mol, machine-learned potential, ±0.5 kcal/mol)**

CCc1csc(Cl)n1 + [H][H] -> C + Cc1csc(Cl)n1: ΔH -12.6 kcal/mol
  broken: C-C in CCc1csc(Cl)n1 78.5, H-H in [H][H] 104.1
  formed: C-H in C 104.7, C-H in Cc1csc(Cl)n1 90.5

CCc1csc(N)n1 + ClCl -> Nc1nc(CCl)cs1 + CCl: ΔH -18.9 kcal/mol
  broken: C-C in CCc1csc(N)n1 77.2, Cl-Cl in ClCl 57.8
  formed: C-Cl in Nc1nc(CCl)cs1 70.3, C-Cl in CCl 83.6

CCc1csc(S)n1 + [H][H] -> C + Cc1csc(S)n1: ΔH -12.7 kcal/mol
  broken: C-C in CCc1csc(S)n1 78.1, H-H in [H][H] 104.1
  formed: C-H in C 104.7, C-H in Cc1csc(S)n1 90.2

CCc1nc(C)cs1 + BrBr -> Cc1csc(CCBr)n1 + Br: ΔH -10.8 kcal/mol
  broken: C-H in CCc1nc(C)cs1 102.2, Br-Br in BrBr 46.0
  formed: C-Br in Cc1csc(CCBr)n1 71.8, H-Br in Br 87.2

CCc1nc(SC)cs1 + N -> CCN + CSc1cscn1: ΔH 14.4 kcal/mol
  broken: C-C in CCc1nc(SC)cs1 103.6, N-H in N 107.2
  formed: C-N in CCN 85.1, C-H in CSc1cscn1 111.3